**Bond strengths (calculated, gas phase, 298.15 K, some bonds left out, ±0.02 eV)**

OCC1C=CCC1

bond	radicals formed	bond dissociation enthalpy (eV)
C-O	hydroxyl radical, [OH] + [CH2]C1C=CCC1	4.141
C-C	[CH2]O + [CH]1C=CCC1	3.119
O-H	[O]CC1C=CCC1 + hydrogen atom, [H]	4.582
C-H	O[CH]C1C=CCC1 + hydrogen atom, [H]	4.119
C-H	OC[C]1C=CCC1 + hydrogen atom, [H]	3.644
C-H	OCC1[C]=CCC1 + hydrogen atom, [H]	4.928
C-H	OCC1C=[C]CC1 + hydrogen atom, [H]	4.916
C-H	OCC1C=C[CH]C1 + hydrogen atom, [H]	3.660
C-H	OCC1[CH]CC=C1 + hydrogen atom, [H]	4.236

OCC1CCC=C1[SiH3]

bond	radicals formed	bond dissociation enthalpy (eV)
C-O	hydroxyl radical, [OH] + [CH2]C1CCC=C1[SiH3]	4.129
C-C	[CH2]O + [SiH3]C1=CCC[CH]1	3.177
C-Si	OCC1[C]=CCC1 + [SiH3]	4.384
O-H	[O]CC1CCC=C1[SiH3] + hydrogen atom, [H]	4.568
C-H	O[CH]C1CCC=C1[SiH3] + hydrogen atom, [H]	4.120
C-H	OC[C]1CCC=C1[SiH3] + hydrogen atom, [H]	3.680
C-H	OCC1[CH]CC=C1[SiH3] + hydrogen atom, [H]	4.233
C-H	OCC1C[CH]C=C1[SiH3] + hydrogen atom, [H]	3.627
C-H	OCC1CC[C]=C1[SiH3] + hydrogen atom, [H]	4.870
Si-H	OCC1CCC=C1[SiH2] + hydrogen atom, [H]	3.930

OCC1CCC=C1c1ccc(F)cc1

bond	radicals formed	bond dissociation enthalpy (eV)
C-O	hydroxyl radical, [OH] + [CH2]C1CCC=C1c1ccc(F)cc1	4.134
C-C	[CH2]O + Fc1ccc(C2=CCC[CH]2)cc1	3.157
C-C	OCC1[C]=CCC1 + Fc1cc[c]cc1	5.243
C-F	OCC1CCC=C1c1cc[c]cc1 + fluorine atom, [F]	5.490
O-H	[O]CC1CCC=C1c1ccc(F)cc1 + hydrogen atom, [H]	4.577
C-H	O[CH]C1CCC=C1c1ccc(F)cc1 + hydrogen atom, [H]	4.100
C-H	OC[C]1CCC=C1c1ccc(F)cc1 + hydrogen atom, [H]	3.703
C-H	OCC1[CH]CC=C1c1ccc(F)cc1 + hydrogen atom, [H]	4.234
C-H	OCC1C[CH]C=C1c1ccc(F)cc1 + hydrogen atom, [H]	3.474
C-H	OCC1CC[C]=C1c1ccc(F)cc1 + hydrogen atom, [H]	4.889
C-H	OCC1CCC=C1c1[c]cc(F)cc1 + hydrogen atom, [H]	4.875
C-H	OCC1CCC=C1c1c[c]c(F)cc1 + hydrogen atom, [H]	4.987

SC1=CCCC1

bond	radicals formed	bond dissociation enthalpy (eV)
C-S	sulfanyl radical, [SH] + [C]1=CCCC1	3.944
S-H	[S]C1=CCCC1 + hydrogen atom, [H]	3.415
C-H	SC1=[C]CCC1 + hydrogen atom, [H]	4.968
C-H	SC1=CC[CH]C1 + hydrogen atom, [H]	4.206
C-H	SC1=CCC[CH]1 + hydrogen atom, [H]	3.714

SC1CCC=C1C1CC1

bond	radicals formed	bond dissociation enthalpy (eV)
C-S	sulfanyl radical, [SH] + [CH]1CCC=C1C1CC1	2.623
C-C	SC1[C]=CCC1 + [CH]1CC1	5.021
S-H	[S]C1CCC=C1C1CC1 + hydrogen atom, [H]	3.770
C-H	S[C]1CCC=C1C1CC1 + hydrogen atom, [H]	3.527
C-H	SC1[CH]CC=C1C1CC1 + hydrogen atom, [H]	4.172
C-H	SC1C[CH]C=C1C1CC1 + hydrogen atom, [H]	3.628
C-H	SC1CC[C]=C1C1CC1 + hydrogen atom, [H]	4.930
C-H	SC1CCC=C1[C]1CC1 + hydrogen atom, [H]	4.144
C-H	SC1CCC=C1C1[CH]C1 + hydrogen atom, [H]	4.713

SC1CCC=C1c1ccccc1

bond	radicals formed	bond dissociation enthalpy (eV)
C-S	sulfanyl radical, [SH] + [CH]1CCC=C1c1ccccc1	2.637
C-C	SC1[C]=CCC1 + phenyl radical, [c]1ccccc1	5.268
S-H	[S]C1CCC=C1c1ccccc1 + hydrogen atom, [H]	3.770
C-H	S[C]1CCC=C1c1ccccc1 + hydrogen atom, [H]	3.555
C-H	SC1[CH]CC=C1c1ccccc1 + hydrogen atom, [H]	4.181
C-H	SC1C[CH]C=C1c1ccccc1 + hydrogen atom, [H]	3.470
C-H	SC1CC[C]=C1c1ccccc1 + hydrogen atom, [H]	4.911
C-H	SC1CCC=C1c1[c]cccc1 + hydrogen atom, [H]	4.863
C-H	SC1CCC=C1c1c[c]ccc1 + hydrogen atom, [H]	4.881
C-H	SC1CCC=C1c1cc[c]cc1 + hydrogen atom, [H]	4.902